Calculated conformers (gas phase, atoms numbered as in the SMILES, hydrogens last, ±0.4 kJ/mol)

C#C[C@H]1CC[C@H]1C:

conformer	shape	energy above the lowest (kJ/mol)
1	differs in other angles	0.0
2	differs in other angles	0.5

C#C[C@H]1CC[C@@H]1C:

conformer	shape	energy above the lowest (kJ/mol)
1	differs in other angles	0.0
2	differs in other angles	6.9